Computed positions (Å), a molecule relaxed and distorted. Atoms in the order of the SMILES, hydrogens last

O=C/C=C/[C@@H]1C[C@@H]1[SiH3]

Relaxed:
Positions:
O1 2.719 -2.029 2.799
C2 1.946 -1.234 2.310
C3 1.668 -1.126 0.878
C4 0.794 -0.216 0.428
C5 0.441 -0.020 -0.981
C6 0.070 1.353 -1.471
C7 -0.998 0.295 -1.385
Si8 -2.394 0.431 -0.171
H9 1.388 -0.524 2.947
H10 2.192 -1.804 0.215
H11 0.308 0.432 1.153
H12 0.985 -0.645 -1.676
H13 0.054 2.147 -0.737
H14 0.425 1.644 -2.448
H15 -1.270 -0.146 -2.337
H16 -1.973 1.257 0.979
H17 -3.545 1.082 -0.825
H18 -2.810 -0.897 0.321

797 meV higher:
Positions:
O1 2.680 -2.020 2.769
C2 1.940 -1.219 2.331
C3 1.688 -1.140 0.848
C4 0.736 -0.246 0.497
C5 0.437 -0.037 -1.023
C6 0.110 1.411 -1.433
C7 -1.034 0.322 -1.386
Si8 -2.389 0.433 -0.125
H9 1.386 -0.513 2.947
H10 2.264 -1.821 0.277
H11 0.327 0.433 1.140
H12 0.982 -0.680 -1.661
H13 0.097 2.140 -0.744
H14 0.458 1.612 -2.407
H15 -1.253 -0.110 -2.350
H16 -1.938 1.286 1.036
H17 -3.479 1.116 -0.781
H18 -2.765 -0.891 0.345